# Conformers, calculated (isolated molecules, atoms numbered as in the SMILES, hydrogens last, ±0.4 kJ/mol)

## O=C1N[C@H](c2cccs2)[C@@H]1OC(F)(F)F

| conformer | shape | relative energy (kJ/mol) |
| --- | --- | --- |
| 1 | N3-C4-C5-C6 156°; C4-C10-O11-C12 102°; C10-O11-C12-F13 -174° | 0.0 |
| 2 | N3-C4-C5-C6 -41°; C4-C10-O11-C12 98°; C10-O11-C12-F13 65° | 1.5 |
| 3 | N3-C4-C5-C6 154°; C4-C10-O11-C12 145°; C10-O11-C12-F13 -62° | 4.0 |
| 4 | N3-C4-C5-C6 -23°; C4-C10-O11-C12 144°; C10-O11-C12-F13 179° | 4.9 |

## O=C1N[C@H](c2cccs2)[C@H]1c1ccc(Cl)cc1

| conformer | shape | relative energy (kJ/mol) |
| --- | --- | --- |
| 1 | N3-C4-C5-C6 151°; C4-C10-C11-C12 -80° | 0.0 |
| 2 | N3-C4-C5-C6 148°; C4-C10-C11-C12 -72° | 0.0 |
| 3 | N3-C4-C5-C6 -21°; C4-C10-C11-C12 -80° | 1.8 |
| 4 | N3-C4-C5-C6 -24°; C4-C10-C11-C12 -64° | 1.9 |
| 5 | N3-C4-C5-C6 -128°; C4-C10-C11-C12 -47° | 7.8 |

## O=C1N[C@H](c2cccs2)[C@@H]1c1ccc(Cl)cc1

| conformer | shape | relative energy (kJ/mol) |
| --- | --- | --- |
| 1 | N3-C4-C5-C6 151°; C4-C10-C11-C12 -111° | 0.0 |
| 2 | N3-C4-C5-C6 -28°; C4-C10-C11-C12 -102° | 1.3 |
| 3 | N3-C4-C5-C6 -31°; C4-C10-C11-C12 -106° | 1.4 |

## O=C1N[C@H](c2cccs2)[C@H]1c1ccc(F)cc1

| conformer | shape | relative energy (kJ/mol) |
| --- | --- | --- |
| 1 | N3-C4-C5-C6 150°; C4-C10-C11-C12 93° | 0.0 |
| 2 | N3-C4-C5-C6 147°; C4-C10-C11-C12 -57° | 0.2 |
| 3 | N3-C4-C5-C6 -18°; C4-C10-C11-C12 97° | 1.8 |
| 4 | N3-C4-C5-C6 -22°; C4-C10-C11-C12 -54° | 2.0 |

## O=C1N[C@H](c2cccs2)[C@@H]1c1ccc(F)cc1

| conformer | shape | relative energy (kJ/mol) |
| --- | --- | --- |
| 1 | N3-C4-C5-C6 152°; C4-C10-C11-C12 68° | 0.0 |
| 2 | N3-C4-C5-C6 -21°; C4-C10-C11-C12 -95° | 1.8 |

## O=C1N[C@H](c2cccs2)[C@H]1c1cccs1

| conformer | shape | relative energy (kJ/mol) |
| --- | --- | --- |
| 1 | N3-C4-C5-C6 154°; C4-C10-C11-C12 104° | 0.0 |
| 2 | N3-C4-C5-C6 -18°; C4-C10-C11-C12 104° | 2.1 |
| 3 | N3-C4-C5-C6 152°; C4-C10-C11-C12 -115° | 2.9 |
| 4 | N3-C4-C5-C6 -17°; C4-C10-C11-C12 -103° | 5.2 |